# Calculated geometry of C#Cc1nnccc1C=O, C7H4N2O (gas phase, Å, at the energy minimum)

Rotational constants (GHz): 1.639, 1.547, 0.796

14
C#Cc1nnccc1C=O
C -0.660 1.959 2.406
C -0.466 1.438 1.336
C -0.233 0.802 0.073
N -0.415 1.578 -1.009
N -0.221 1.070 -2.216
C 0.153 -0.205 -2.349
C 0.356 -1.058 -1.275
C 0.157 -0.542 -0.010
C 0.353 -1.394 1.195
O 0.687 -2.552 1.115
H -0.833 2.434 3.340
H 0.288 -0.533 -3.370
H 0.659 -2.088 -1.401
H 0.176 -0.909 2.165